Conformers, calculated (isolated molecules, atoms numbered as in the SMILES, hydrogens last, machine-learned potential, ±0.4 kJ/mol):

CO[C@@H]1C[C@@H]2NCC[C@]2(CO[C@@]2([Si](C)(C)C)CCCNCC2)C1

conformer  shape                                                                                                       relative energy (kJ/mol)
1          C1-O2-C3-C4 -169°; C8-C9-C10-O11 176°; C9-C10-O11-C12 -171°; C10-O11-C12-Si13 62°; O11-C12-Si13-C14 -89°    0.0
2          C1-O2-C3-C4 -170°; C8-C9-C10-O11 50°; C9-C10-O11-C12 165°; C10-O11-C12-Si13 63°; O11-C12-Si13-C14 42°       0.1
3          C1-O2-C3-C4 -171°; C8-C9-C10-O11 177°; C9-C10-O11-C12 180°; C10-O11-C12-Si13 -66°; O11-C12-Si13-C14 -155°   1.2
4          C1-O2-C3-C4 -173°; C8-C9-C10-O11 58°; C9-C10-O11-C12 -174°; C10-O11-C12-Si13 -56°; O11-C12-Si13-C14 -160°   5.5
5          C1-O2-C3-C4 -78°; C8-C9-C10-O11 -175°; C9-C10-O11-C12 -178°; C10-O11-C12-Si13 -166°; O11-C12-Si13-C14 -59°  10.5

CO[C@@H]1C[C@H]2NCC[C@]2(CO[C@@]2([Si](C)(C)C)CCCNCC2)C1

conformer  shape                                                                                                                                    relative energy (kJ/mol)
1          C1-O2-C3-C4 -78°; C8-C9-C10-O11 51°; C9-C10-O11-C12 -172°; C10-O11-C12-Si13 61°; O11-C12-Si13-C14 -87°; hydrogen bond N6-H···O11 2.19 Å  0.0
2          C1-O2-C3-C4 -77°; C8-C9-C10-O11 51°; C9-C10-O11-C12 -180°; C10-O11-C12-Si13 165°; O11-C12-Si13-C14 54°; hydrogen bond N6-H···O11 2.19 Å  0.2
3          C1-O2-C3-C4 -173°; C8-C9-C10-O11 52°; C9-C10-O11-C12 180°; C10-O11-C12-Si13 58°; O11-C12-Si13-C14 -84°; hydrogen bond N6-H···O11 2.17 Å  3.6
4          C1-O2-C3-C4 -173°; C8-C9-C10-O11 -70°; C9-C10-O11-C12 -174°; C10-O11-C12-Si13 -167°; O11-C12-Si13-C14 -51°                               5.4
5          C1-O2-C3-C4 -171°; C8-C9-C10-O11 174°; C9-C10-O11-C12 162°; C10-O11-C12-Si13 54°; O11-C12-Si13-C14 -79°                                  5.5

N#C[C@@](O)(CCO)C1CCC1

conformer  shape                                                                                                                      relative energy (kJ/mol)
1          C2-C3-O4-H12 79°; C2-C3-C5-C6 -53°; C3-C5-C6-O7 -59°; C5-C6-O7-H17 168°; C2-C3-C8-C9 55°; hydrogen bond O4-H···O7 1.92 Å   0.0
2          C2-C3-O4-H12 79°; C2-C3-C5-C6 -53°; C3-C5-C6-O7 -59°; C5-C6-O7-H17 167°; C2-C3-C8-C9 69°; hydrogen bond O4-H···O7 1.90 Å   4.4
3          C2-C3-O4-H12 79°; C2-C3-C5-C6 -53°; C3-C5-C6-O7 -60°; C5-C6-O7-H17 170°; C2-C3-C8-C9 -68°; hydrogen bond O4-H···O7 1.90 Å  9.2
4          C2-C3-O4-H12 -67°; C2-C3-C5-C6 -173°; C3-C5-C6-O7 74°; C5-C6-O7-H17 -49°; C2-C3-C8-C9 53°; hydrogen bond O7-H···O4 2.02 Å  11.8
5          C2-C3-O4-H12 -66°; C2-C3-C5-C6 -63°; C3-C5-C6-O7 -75°; C5-C6-O7-H17 54°; C2-C3-C8-C9 -50°; hydrogen bond O7-H···O4 2.05 Å  12.3

COc1cc(F)cs1

conformer  shape              relative energy (kJ/mol)
1          C1-O2-C3-C4 0°     0.0
2          C1-O2-C3-C4 -180°  2.9

O=S(=O)(Nc1ccc[nH]1)[C@@H]1CCCCN1

conformer  shape                                                                                                    relative energy (kJ/mol)
1          O1-S2-N4-C5 16°; S2-N4-C5-C6 -110°; O1-S2-C10-C11 74°; S2 on C10 axial; hydrogen bond N9-H···N15 2.10 Å  0.0
2          O1-S2-N4-C5 28°; S2-N4-C5-C6 151°; O1-S2-C10-C11 -54°; S2 on C10 axial; hydrogen bond N9-H···O1 2.10 Å   0.1
3          O1-S2-N4-C5 53°; S2-N4-C5-C6 126°; O1-S2-C10-C11 -43°; hydrogen bond N9-H···O1 2.26 Å                    9.6
4          O1-S2-N4-C5 172°; S2-N4-C5-C6 -123°; O1-S2-C10-C11 53°                                                   11.9
5          O1-S2-N4-C5 -174°; S2-N4-C5-C6 -139°; O1-S2-C10-C11 -57°; hydrogen bond N9-H···O3 2.19 Å                 17.4

COC/C(=C/C1CCC1)C1CC1

conformer  shape                                                                     relative energy (kJ/mol)
1          C1-O2-C3-C4 -70°; O2-C3-C4-C5 121°; C4-C5-C6-C7 -115°; C3-C4-C10-C11 63°  0.0
2          C1-O2-C3-C4 -70°; O2-C3-C4-C5 119°; C4-C5-C6-C7 160°; C3-C4-C10-C11 -8°   2.3
3          C1-O2-C3-C4 -68°; O2-C3-C4-C5 122°; C4-C5-C6-C7 139°; C3-C4-C10-C11 -63°  2.3
4          C1-O2-C3-C4 -178°; O2-C3-C4-C5 4°; C4-C5-C6-C7 139°; C3-C4-C10-C11 -63°   4.2
5          C1-O2-C3-C4 175°; O2-C3-C4-C5 107°; C4-C5-C6-C7 -141°; C3-C4-C10-C11 63°  6.2